Computed conformers of FC(F)(F)OCOCOCOC(F)(F)F (gas phase, atoms numbered as in the SMILES, hydrogens last, machine-learned potential, ±0.004 eV):

conformer: shape, energy above the lowest (eV)
- 1: F1-C2-O5-C6 59°; C2-O5-C6-O7 -88°; O5-C6-O7-C8 -87°; C6-O7-C8-O9 65°; O7-C8-O9-C10 64°, 0.000
- 2: F1-C2-O5-C6 -44°; C2-O5-C6-O7 -68°; O5-C6-O7-C8 -60°; C6-O7-C8-O9 -57°; O7-C8-O9-C10 128°, 0.039
- 3: F1-C2-O5-C6 -60°; C2-O5-C6-O7 129°; O5-C6-O7-C8 -73°; C6-O7-C8-O9 -64°; O7-C8-O9-C10 -63°, 0.048
- 4: F1-C2-O5-C6 -60°; C2-O5-C6-O7 -84°; O5-C6-O7-C8 -71°; C6-O7-C8-O9 -70°; O7-C8-O9-C10 -70°, 0.061
- 5: F1-C2-O5-C6 178°; C2-O5-C6-O7 177°; O5-C6-O7-C8 -74°; C6-O7-C8-O9 -73°; O7-C8-O9-C10 177°, 0.092